Geometry (computed, isolated molecules, Å, at the energy minimum):

28
C8H18FN
C 1.1888 -0.3330 0.3037
H -1.8620 -1.7033 0.9791
H 1.8166 -2.3892 0.1297
H -0.9601 2.1695 -0.6751
C -2.4195 -0.0991 -1.1669
H -0.1582 -1.4303 -0.9753
H 3.0359 1.8772 -1.3784
H -2.1586 0.4344 -2.0820
H 0.5572 -2.1172 1.3525
H 0.2173 0.1923 -1.5321
H -2.7370 -0.2729 1.5269
N 2.2460 1.5655 -0.8299
H -2.2402 1.9922 0.5349
H -0.5524 1.8272 1.0049
H 2.5916 -0.4251 -1.3099
C -1.3577 0.1197 -0.0907
C 1.4528 -1.7003 0.8953
C -1.2690 1.6149 0.2112
C -0.0188 -0.3944 -0.6426
H -2.5158 -1.1590 -1.4085
H 2.2082 2.1665 -0.0163
C -1.7701 -0.6328 1.1723
H -1.0505 -0.4906 1.9798
H 3.3052 0.0322 0.2361
C 2.4355 0.1771 -0.4110
F 2.4283 -1.6273 1.8858
H -3.3929 0.2607 -0.8305
H 0.9795 0.3447 1.1369
SMILES: CC(C)(C)C[C@H](CN)CF

36
C13H21NO
H 1.7480 0.6698 2.7220
H -4.1421 -1.4030 0.6242
H -1.5718 -0.1825 1.9349
H -2.0549 0.6212 -1.7050
H 2.2331 -0.6982 -1.7197
C 2.5237 2.9815 -0.2589
H -3.3132 -2.6366 -0.3293
H -2.8234 -2.3334 1.3410
H 2.7356 3.6182 -1.1064
H 2.9538 2.8039 3.0879
H 2.3167 -2.3675 -0.0098
H -2.8776 -0.8894 -2.1114
H 3.4468 4.2952 1.1646
C 1.8504 1.7782 -0.4716
C -2.1713 -0.8086 -0.0584
H 0.0022 0.2308 -1.2552
H 1.2191 -3.2737 -0.7891
C 0.3410 -0.6507 -0.7048
C 2.6484 2.5226 2.0898
C -1.9967 0.2502 1.0290
H -2.9654 0.6869 1.2772
C 1.4025 -1.3785 -1.5287
H -0.5714 -2.1503 0.4909
H -1.0284 -2.2128 -1.2054
H 0.9694 -1.6344 -2.4975
C 2.9254 3.3618 1.0118
C -3.1717 -1.8583 0.4228
H 1.5660 1.5060 -1.4758
C 1.5710 0.9493 0.6130
H -3.6830 0.3232 -1.1131
C -2.7233 -0.1509 -1.3226
N 1.9474 -2.5857 -0.9266
O 0.9056 -0.2359 0.5446
C -0.8507 -1.5325 -0.3661
C 1.9771 1.3273 1.8954
H -1.3385 1.0568 0.7063
SMILES: CC(C)(C)C[C@H](CN)Oc1ccccc1

38
C14H20F3N
H -0.4738 1.5708 -2.5466
C 0.8886 -2.0512 -0.8348
H 1.4868 -3.1381 -2.6206
H 1.1090 1.8402 -0.7185
F 1.4611 3.2777 3.8476
C -1.1172 1.2993 2.3867
H 0.8578 -1.1592 1.1614
C 0.3977 -0.8506 -1.6632
C -0.0808 2.2219 2.4211
C -1.3462 0.5683 1.2260
C -1.2870 0.8900 -2.2854
F -0.4308 4.2538 3.5518
C 0.4782 1.6839 0.1463
H -0.9862 -2.5586 0.1543
H -1.6316 -0.7430 -0.9571
C -0.5498 0.7386 0.0957
C 1.5591 -1.6251 0.4716
H 1.9870 -2.4981 0.9674
F -0.3223 2.4708 4.7502
H -2.1497 -0.1565 1.2034
H 2.3665 -0.9157 0.2823
C -0.2622 -3.0066 -0.5269
H -1.4870 0.2892 -3.1740
H 2.7622 -2.1299 -1.9299
N -2.4686 1.6890 -2.0037
H -2.3088 2.2838 -1.2006
C -0.8103 -0.0506 -1.1622
H 1.5209 3.1401 1.3264
H -1.7367 1.1490 3.2584
H -0.7863 -3.2988 -1.4391
H -3.2516 1.0919 -1.7699
C 0.7158 2.4200 1.2964
C 0.1575 3.0510 3.6457
C 1.9254 -2.7863 -1.6855
H 0.1350 -1.2298 -2.6565
H 0.1178 -3.9126 -0.0528
H 2.3201 -3.6504 -1.1497
H 1.2403 -0.1682 -1.8160
SMILES: CC(C)(C)C[C@H](CN)c1ccc(C(F)(F)F)cc1

37
C13H20N2O2
H 3.2109 -0.6252 -2.0978
C 2.3705 -1.3941 1.1563
C -0.9745 0.1474 0.1582
O -2.8305 4.3039 2.0425
H -3.1505 -1.2749 0.0293
N -2.5636 4.0084 0.8869
H 0.7555 -0.7287 -1.8315
H 3.4227 -2.1554 -1.2409
H 1.0794 -2.3034 -1.1460
O -2.7196 4.7473 -0.0744
H 3.0955 1.1330 0.3719
H -3.3565 -2.8006 -0.4878
H 1.3624 1.1114 0.6818
C -2.0178 2.6706 0.6351
H -1.0798 -3.0775 -0.9752
C -1.7186 2.3026 -0.6685
H -0.9611 0.7437 -1.9095
H -1.6341 -1.6419 -1.8331
C 3.3362 -1.0755 -1.1116
C -1.2010 1.0369 -0.8965
C -1.4774 -2.0718 -0.8348
H -0.2778 -1.7170 0.8713
H 4.2726 -0.7081 -0.6904
H 1.6018 -1.1045 1.8730
C -1.3060 0.5490 1.4524
H 3.3354 -1.1023 1.5731
C 2.1598 -0.7241 -0.1998
H 2.3586 -2.4818 1.0636
C 0.8880 -1.2581 -0.8825
H -1.8894 3.0012 -1.4723
C 2.1340 0.7937 -0.0170
H 1.9590 1.3003 -0.9677
C -0.4277 -1.2361 -0.0968
C -1.8256 1.8122 1.7047
H -2.0804 2.1345 2.7018
H -1.1529 -0.1376 2.2739
N -2.6975 -2.1775 -0.0419
SMILES: CC(C)(C)C[C@H](CN)c1ccc([N+](=O)[O-])cc1